# Conformers, computed (isolated molecules, atoms numbered as in the SMILES, hydrogens last, machine-learned potential, ±0.4 kJ/mol)

## NNc1csnn1

conformer: shape, energy above the lowest (kJ/mol)
1: H8-N1-N2-C3 -92°; N1-N2-C3-C4 -24°, 0.00
2: H8-N1-N2-C3 -35°; N1-N2-C3-C4 -24°, 0.91
3: H8-N1-N2-C3 -84°; N1-N2-C3-C4 -160°, 3.47

## COB(O)c1c(S(C)(=O)=O)c(F)cc2c(N)c(C(F)(F)F)ccc12

1: C1-O2-B3-O4 13°; O2-B3-O4-H28 -178°; O2-B3-C5-C6 90°; C5-C6-S7-C8 -113°; C14-C15-N16-H33 -167°, 0.00
2: C1-O2-B3-O4 -16°; O2-B3-O4-H28 12°; O2-B3-C5-C6 -83°; C5-C6-S7-C8 110°; C14-C15-N16-H33 -169°, 8.24
3: C1-O2-B3-O4 -16°; O2-B3-O4-H28 12°; O2-B3-C5-C6 -99°; C5-C6-S7-C8 -115°; C14-C15-N16-H33 -167°, 8.83